Computed geometry and vibrations (gas phase, Å, at the energy minimum):

CN(C)CC(=O)/C=C(/O)c1ccc(N)cc1, C12H16N2O2:

Harmonic vibrations (cm^-1): 18, 40, 44, 81, 94, 113, 158, 186, 214, 251, 260, 274, 304, 311, 344, 381, 382, 389, 418, 459, 473, 503, 517, 547, 593, 612, 642, 668, 674, 735, 755, 824, 843, 849, 851, 890, 960, 963, 976, 992, 1033, 1071, 1076, 1091, 1112, 1123, 1150, 1167, 1201, 1204, 1211, 1243, 1286, 1304, 1312, 1316, 1341, 1361, 1376, 1444, 1463, 1468, 1473, 1483, 1493, 1505, 1507, 1518, 1559, 1618, 1641, 1655, 1674, 1731, 2947, 2952, 2969, 3051, 3076, 3077, 3122, 3124, 3149, 3175, 3178, 3210, 3234, 3575, 3680, 3803
Zero-point energy: 700.5 kJ/mol
Entropy at 298.15 K (vibrations below 60 cm^-1 counted as 60): 530.4 J/(mol K)
Rotational constants (GHz): 1.309, 0.231, 0.211

32
CN(C)CC(=O)/C=C(/O)c1ccc(N)cc1 C12H16N2O2
C -1.432 0.961 -3.228
C 1.659 -1.938 2.647
H 0.075 1.907 -5.970
H 1.311 2.758 -4.082
H -1.322 1.012 -5.806
H 1.653 2.639 -1.649
H -1.643 -1.630 2.461
C -0.129 0.441 1.067
C -0.509 -0.945 0.810
H -0.619 -2.865 1.711
C -0.646 -1.821 2.054
H -0.995 -1.926 4.659
C -0.104 1.465 -1.274
H 0.891 2.498 1.540
O 0.676 2.594 0.607
N -0.746 1.738 -5.415
O -0.738 -1.441 -0.280
H -2.312 0.510 -3.667
C -0.514 1.623 -4.048
N 0.331 -1.548 3.091
C 0.600 2.227 -3.462
C 0.124 1.430 0.172
H 0.717 -2.032 5.083
C -1.225 0.877 -1.863
C -0.017 -2.254 4.311
H 1.722 -3.014 2.429
H 0.074 0.655 2.111
C 0.794 2.158 -2.093
H -0.048 -3.345 4.168
H 2.387 -1.698 3.420
H -1.940 0.356 -1.248
H 1.924 -1.391 1.743

C=C/N=C/C=C/CN, C6H10N2:

Harmonic vibrations (cm^-1): 73, 95, 109, 162, 219, 259, 284, 330, 357, 468, 545, 658, 715, 776, 866, 919, 927, 936, 968, 975, 995, 1018, 1148, 1175, 1183, 1204, 1264, 1317, 1328, 1369, 1390, 1395, 1443, 1479, 1638, 1667, 1669, 1706, 3015, 3031, 3064, 3090, 3130, 3166, 3186, 3266, 3507, 3593
Zero-point energy: 401.2 kJ/mol
Entropy at 298.15 K (vibrations below 60 cm^-1 counted as 60): 390.4 J/(mol K)
Rotational constants (GHz): 9.647, 0.646, 0.610

18
C=C/N=C/C=C/CN C6H10N2
C 1.419 -1.144 3.830
N -0.321 2.140 -2.744
H 0.678 2.014 -2.655
H 0.439 1.192 -0.370
H -1.352 -0.980 -1.587
C 0.002 -0.658 0.656
H -0.619 2.699 -1.956
H -2.069 1.038 -2.894
H -0.543 -1.606 0.576
C -0.830 -0.028 -1.549
H 1.427 -1.893 4.607
N 0.699 -0.375 1.694
C -1.001 0.858 -2.749
H 1.986 -0.236 3.971
H -0.680 0.305 -3.635
C -0.102 0.259 -0.462
C 0.720 -1.335 2.709
H 0.145 -2.248 2.556

CC(=O)N(C)C[S@](C)=O, C5H11NO2S:

Harmonic vibrations (cm^-1): 59, 81, 94, 120, 162, 191, 218, 240, 259, 334, 336, 408, 422, 536, 584, 599, 667, 709, 766, 886, 956, 972, 1004, 1048, 1060, 1102, 1153, 1158, 1245, 1315, 1324, 1338, 1394, 1430, 1439, 1446, 1471, 1475, 1487, 1501, 1520, 1527, 1724, 3027, 3051, 3053, 3060, 3124, 3132, 3138, 3158, 3166, 3170, 3175
Zero-point energy: 430.7 kJ/mol
Entropy at 298.15 K (vibrations below 60 cm^-1 counted as 60): 432.4 J/(mol K)
Rotational constants (GHz): 2.312, 0.991, 0.825

20
CC(=O)N(C)C[S@](C)=O C5H11NO2S
H 1.694 -0.640 -2.374
H -2.682 0.685 0.457
H 1.141 1.021 -2.198
C -0.492 -1.051 1.029
C 0.810 -0.005 -2.351
H -1.164 1.618 0.290
S -1.116 0.209 2.194
H 2.344 -1.251 0.142
O -1.328 -0.642 -1.500
C -1.918 1.254 0.983
H -1.357 -1.537 0.583
N 0.361 -0.529 0.000
O 0.069 0.962 2.683
H 2.188 0.469 -0.265
H 0.284 -0.072 -3.296
C -0.150 -0.422 -1.265
H 1.841 -0.059 1.369
H 0.059 -1.751 1.657
C 1.769 -0.340 0.324
H -2.354 2.081 1.536

N#Cc1ccc(CCc2ccncc2)cc1, C14H12N2:

Harmonic vibrations (cm^-1): 23, 31, 43, 79, 104, 152, 160, 249, 325, 350, 370, 384, 408, 414, 493, 504, 548, 561, 591, 656, 678, 683, 743, 757, 788, 812, 826, 845, 855, 885, 946, 964, 976, 981, 990, 1003, 1009, 1022, 1041, 1091, 1103, 1126, 1159, 1199, 1217, 1221, 1233, 1240, 1250, 1273, 1318, 1337, 1356, 1374, 1377, 1445, 1446, 1492, 1497, 1532, 1548, 1611, 1612, 1649, 1661, 2281, 3045, 3048, 3092, 3102, 3169, 3172, 3176, 3184, 3186, 3190, 3208, 3210
Zero-point energy: 590.2 kJ/mol
Entropy at 298.15 K (vibrations below 60 cm^-1 counted as 60): 483.6 J/(mol K)
Rotational constants (GHz): 0.961, 0.331, 0.275

28
N#Cc1ccc(CCc2ccncc2)cc1 C14H12N2
H -2.235 1.386 -1.680
N 3.041 -0.191 2.068
C 2.061 -0.229 2.976
H 3.572 0.475 0.198
H -0.406 -1.812 0.495
C -0.827 1.573 1.318
H -0.755 2.349 0.554
H -1.905 -0.272 1.620
C 1.553 1.052 0.646
C 0.011 -1.818 -4.072
C -0.459 -1.249 -2.842
H 0.403 -2.792 -1.624
C -1.815 0.490 0.845
H -1.426 0.410 -3.801
C -0.175 -1.880 -1.630
N 0.388 -2.278 -5.066
H 2.291 -0.744 3.899
H -1.222 2.036 2.223
C 2.772 0.448 0.927
C -1.205 -0.069 -2.859
H 1.400 1.546 -0.304
C 0.534 1.004 1.592
C -1.378 -0.146 -0.444
C 0.810 0.343 2.787
C -1.656 0.472 -1.665
C -0.635 -1.326 -0.444
H -2.799 0.944 0.717
H 0.063 0.277 3.567